**Reaction enthalpies from bond strengths, calculated (gas phase, 298.15 K, bond dissociation enthalpies in kJ/mol, ±2 kJ/mol)**

CC(=O)N1CC(CO)CC1=O + methane, C → methanol, CO + CC(=O)N1CC(C)CC1=O; broken O-C in CC(=O)N1CC(CO)CC1=O 397.3, C-H in methane, C 438.0; formed O-C in methanol, CO 384.1, C-H in CC(=O)N1CC(C)CC1=O 428.8; ΔH 835.3 - 812.9 = 22.4 kJ/mol

CC(=O)N1CC(Cl)CC1=O + ammonia, N → NC(=O)N1CC(Cl)CC1=O + methane, C; broken C-C in CC(=O)N1CC(Cl)CC1=O 384.2, N-H in ammonia, N 448.6; formed C-N in NC(=O)N1CC(Cl)CC1=O 443.7, C-H in methane, C 438.0; ΔH 832.8 - 881.7 = -48.9 kJ/mol